Heats of reaction (calculated, isolated molecules, 298.15 K, machine-learned potential, ±3 kJ/mol):

{"reaction": "C[Si](C)(C)c1cc[nH]c(=O)c1 + ClCl ⇌ C[Si](C)(CCl)c1cc[nH]c(=O)c1 + Cl", "reaction_enthalpy_kj_per_mol": -105.5, "delta_g_kj_per_mol": -103.6}
{"reaction": "N#CCc1cc[nH]c(=O)c1 + ClCl ⇌ N#CCc1cc(=O)[nH]cc1Cl + Cl", "reaction_enthalpy_kj_per_mol": -109.8, "delta_g_kj_per_mol": -107.5}
{"reaction": "N#Cc1ccc(-c2cc[nH]c(=O)c2)cc1 + O ⇌ NC(=O)c1ccc(-c2cc[nH]c(=O)c2)cc1", "reaction_enthalpy_kj_per_mol": -75.1, "delta_g_kj_per_mol": -27.0}